## Computed geometry (isolated molecules, Å, at the energy minimum)

### CS(=O)(=O)c1c(NC[C@H]2CCCCNCC2)ncc2ccccc12, C18H25N3O2S

49
C18H25N3O2S
H 0.08 0.63 0.31
H 3.82 -0.98 -4.04
C 1.90 -0.32 -1.20
C -3.49 -0.53 1.78
H 0.74 -2.02 -0.54
N -0.26 -0.25 -0.05
H 5.54 1.74 -0.39
H 3.41 -1.78 -1.73
C -2.25 0.03 1.35
H -6.25 -0.08 3.71
H -6.86 -2.29 2.75
H -2.69 3.71 1.29
H 2.68 0.34 -3.79
H 1.66 0.66 -1.62
C -5.06 -2.42 1.61
C -5.58 -0.56 3.01
C 4.47 1.57 -0.55
H 3.95 2.38 -0.03
H 3.15 1.95 -2.23
N 4.56 0.48 -2.79
O -2.11 1.81 3.27
C 4.20 1.69 -2.05
H 4.66 -0.55 -0.47
C -2.95 -2.41 0.35
H -5.28 -3.39 1.18
H -2.69 2.58 -0.09
H 4.50 0.22 1.09
C -1.44 -0.68 0.43
H -3.93 2.42 1.20
H 2.12 0.63 0.74
H 5.14 0.73 -3.58
C 4.12 0.23 0.07
C 0.56 -1.02 -0.96
H -4.16 1.01 3.16
C -3.85 -1.79 1.25
O -0.47 1.96 1.44
C -4.40 0.07 2.69
H 2.54 -1.07 0.70
N -1.82 -1.91 -0.05
H 2.01 -1.77 -2.78
S -1.81 1.65 1.88
H -3.21 -3.38 -0.06
C 2.70 -1.12 -2.23
C 2.64 -0.13 0.14
C -5.93 -1.81 2.47
C -2.90 2.70 0.97
H 0.04 -1.17 -1.90
C 3.43 -0.30 -3.29
H 4.78 2.53 -2.43

Rotational constants (GHz): 0.486, 0.107, 0.093

### CS(=O)(=O)c1c(NN)cccc1B(O)OC/C=N/O, C9H14BN3O5S

33
C9H14BN3O5S
O 1.02 2.56 0.77
H 1.82 -0.74 -0.08
C -1.77 1.55 -2.52
O 0.27 0.48 1.87
N 2.41 -3.23 2.34
C 0.14 -3.07 1.66
H -1.89 2.21 -3.36
C 2.09 0.31 0.03
H 0.39 -4.00 1.17
C -2.47 -0.37 -1.21
H 2.34 0.76 -0.93
H 4.16 -3.21 2.97
C -0.71 1.79 -1.63
H 2.89 0.45 0.75
H -2.72 -0.69 1.93
C 1.32 -2.57 2.42
B -1.21 -1.23 0.84
C -0.57 0.93 -0.52
H -3.44 0.32 -3.00
H -3.15 -1.20 -1.08
S 0.69 1.16 0.68
H -0.55 4.61 -2.33
H 1.25 -1.64 2.98
O 3.42 -2.61 3.09
H -0.71 -3.22 2.33
H 0.65 3.16 -1.03
C -1.43 -0.16 -0.32
H 0.64 4.07 -3.32
O -0.20 -2.12 0.64
N 0.20 2.81 -1.87
O -2.08 -1.40 1.87
N -0.19 3.79 -2.81
C -2.63 0.49 -2.30

Rotational constants (GHz): 0.589, 0.233, 0.188

### CS(=O)(=O)c1c(O)ccnc1F, C6H6FNO3S

18
C6H6FNO3S
C -1.50 -1.43 1.89
N -0.20 -1.78 1.74
S 1.17 1.08 -0.69
O 0.36 2.10 -1.32
C 0.06 0.12 0.28
H -2.08 -2.07 2.54
H 2.38 0.59 -2.58
C 1.72 -0.01 -1.96
O -1.88 1.50 -0.14
H -1.22 1.97 -0.69
F 1.78 -1.36 0.81
C -1.30 0.46 0.43
H 2.26 -0.83 -1.51
C -2.08 -0.35 1.27
H 0.86 -0.34 -2.53
H -3.12 -0.11 1.41
C 0.50 -1.01 0.97
O 2.29 1.47 0.10

Rotational constants (GHz): 1.311, 0.825, 0.570